Calculated positions (Å) and forces (eV/Å, ±0.009), one bond to hydrogen stretched or pressed. Atoms in the order of the SMILES, hydrogens last

molecule                                    bond     relaxed length (Å)  length (Å)  force on H, away from its neighbour (eV/Å)  energy above the relaxed shape (eV)
C=C[C@@H](N)N/C=C/c1ccc([N+](=O)[O-])cc1    C2–H19   1.084               1.301       -4.110                                      0.545
F[C@@H](CC1CC1)[C@H]1CO1                    C3–H12   1.093               1.005       3.658                                       0.147
O=C1OC[C@@H](CCO)[C@@H]1C(F)(F)F            C6–H18   1.090               1.307       -3.975                                      0.529
C=C(CO/C=C\CC(=O)O)[N+](=O)[O-]             O10–H22  0.965               1.158       -5.069                                      0.605
Cc1ccc([C@@H](C#N)C[S@](C)=O)cc1            C4–H19   1.082               0.997       3.809                                       0.150
Cc1ccc([C@@H]2CC[C@@H](S(C)(=O)=O)C2=O)cc1  C7–H25   1.091               1.419       -4.357                                      0.967

C=C[C@@H](N)N/C=C/c1ccc([N+](=O)[O-])cc1

atom x y z Fx Fy Fz
C1 1.296 -1.441 -3.195 -0.195 -0.203 -0.068
C2 0.049 -1.009 -3.373 -2.575 -2.318 -0.967
C3 -0.364 0.425 -3.195 -0.290 -0.139 -0.097
N4 -0.911 0.918 -4.449 0.020 -0.007 0.013
N5 -1.420 0.591 -2.221 -0.040 0.040 -0.020
C6 -1.234 0.435 -0.874 0.009 -0.006 0.042
C7 -0.059 0.260 -0.233 -0.035 0.003 -0.002
C8 0.068 0.181 1.217 -0.014 0.009 -0.028
C9 1.245 -0.347 1.765 0.031 -0.009 -0.009
C10 1.418 -0.468 3.134 0.019 -0.017 0.005
C11 0.395 -0.054 3.972 0.032 -0.007 0.005
N12 0.564 -0.180 5.418 -0.059 0.018 -0.022
O13 -0.357 0.190 6.133 0.008 0.001 0.007
O14 1.615 -0.652 5.830 0.040 -0.014 0.019
C15 -0.780 0.490 3.473 -0.022 0.002 -0.007
C16 -0.933 0.611 2.103 -0.003 0.003 0.014
H17 2.086 -0.760 -2.904 -0.033 0.031 0.000
H18 1.560 -2.479 -3.332 0.015 0.021 0.003
H19 -0.901 -1.827 -3.721 2.988 2.599 1.098
H20 0.499 0.996 -2.834 0.051 -0.033 0.009
H21 -1.042 1.920 -4.401 0.006 0.029 0.003
H22 -0.274 0.720 -5.209 -0.008 -0.007 0.005
H23 -2.340 0.403 -2.586 0.052 -0.007 0.008
H24 -2.155 0.492 -0.308 0.017 -0.001 -0.017
H25 0.849 0.117 -0.801 0.017 -0.004 -0.001
H26 2.033 -0.676 1.100 -0.017 0.006 0.011
H27 2.321 -0.881 3.557 -0.015 0.011 -0.003
H28 -1.546 0.819 4.157 -0.001 0.002 0.002
H29 -1.836 1.066 1.722 0.004 -0.003 -0.002

F[C@@H](CC1CC1)[C@H]1CO1

atom x y z Fx Fy Fz
F1 1.224 -1.215 1.251 0.006 0.003 -0.022
C2 0.113 -0.901 0.465 -0.106 0.033 0.093
C3 0.524 0.105 -0.584 -2.516 1.357 1.867
C4 0.965 1.412 0.015 -0.052 0.027 0.058
C5 -0.081 2.424 0.387 0.047 0.014 -0.003
C6 0.831 2.671 -0.786 -0.009 0.010 -0.010
C7 -0.402 -2.179 -0.126 0.039 0.025 -0.003
C8 -1.450 -2.939 0.544 -0.022 -0.033 0.000
O9 -1.750 -2.107 -0.585 0.003 -0.005 0.000
H10 -0.644 -0.477 1.129 0.008 -0.022 -0.007
H11 -0.336 0.269 -1.240 -0.039 0.024 0.054
H12 1.256 -0.298 -1.143 2.678 -1.447 -2.029
H13 1.823 1.346 0.670 -0.008 0.006 -0.008
H14 -1.110 2.175 0.174 -0.016 -0.007 0.000
H15 0.070 3.015 1.277 -0.003 0.002 0.002
H16 0.405 2.587 -1.776 0.004 0.005 0.013
H17 1.594 3.427 -0.682 -0.007 -0.008 -0.006
H18 0.281 -2.697 -0.792 -0.014 -0.006 0.002
H19 -1.539 -4.001 0.361 0.001 0.024 0.003
H20 -1.837 -2.578 1.488 0.003 -0.004 -0.004

O=C1OC[C@@H](CCO)[C@@H]1C(F)(F)F

atom x y z Fx Fy Fz
O1 -2.945 2.074 0.141 -0.007 0.005 -0.004
C2 -2.130 1.225 -0.051 -0.005 -0.004 -0.002
O3 -2.441 -0.025 -0.446 0.011 0.008 0.010
C4 -1.253 -0.809 -0.656 0.014 -0.023 -0.050
C5 -0.143 -0.118 0.142 0.137 0.126 0.118
C6 1.261 -0.346 -0.400 2.127 1.968 1.641
C7 1.745 -1.771 -0.257 0.195 0.081 0.150
O8 0.911 -2.607 -1.051 -0.054 0.052 -0.026
C9 -0.612 1.335 0.087 0.017 -0.006 -0.015
C10 -0.219 2.175 1.277 0.003 -0.017 0.039
F11 1.112 2.146 1.459 -0.020 0.055 0.039
F12 -0.567 3.447 1.131 -0.009 0.021 -0.005
F13 -0.774 1.721 2.405 0.000 -0.001 -0.023
H14 -1.027 -0.822 -1.722 -0.003 -0.002 0.004
H15 -1.462 -1.819 -0.327 0.006 0.005 -0.001
H16 -0.198 -0.457 1.180 0.003 -0.002 -0.006
H17 1.292 -0.067 -1.456 0.111 0.122 0.068
H18 2.098 0.432 0.235 -2.500 -2.397 -1.952
H19 2.784 -1.838 -0.590 -0.031 0.001 0.009
H20 1.704 -2.076 0.794 0.002 0.010 -0.018
H21 1.229 -3.509 -0.988 0.013 0.005 0.007
H22 -0.229 1.837 -0.806 -0.007 -0.010 0.015

C=C(CO/C=C\CC(=O)O)[N+](=O)[O-]

atom x y z Fx Fy Fz
C1 -0.638 0.657 1.744 -0.023 0.001 -0.006
C2 0.634 0.423 2.035 0.025 -0.004 0.000
C3 1.747 0.136 1.066 -0.004 0.043 -0.021
O4 1.251 0.068 -0.255 0.007 0.001 0.018
C5 0.670 -1.121 -0.582 -0.015 -0.007 -0.048
C6 -0.066 -1.265 -1.683 0.031 0.009 0.036
C7 -0.366 -0.146 -2.636 0.030 0.016 0.058
C8 -1.825 0.231 -2.585 -0.449 0.180 0.157
O9 -2.638 0.021 -3.444 0.012 -0.070 -0.126
O10 -2.145 0.845 -1.421 -4.569 0.966 -0.112
N11 1.062 0.449 3.439 0.004 -0.003 -0.003
O12 2.264 0.291 3.631 -0.014 -0.001 0.004
O13 0.232 0.624 4.314 0.005 0.003 0.001
H14 -1.341 0.852 2.539 0.006 0.002 -0.002
H15 -0.968 0.656 0.716 -0.002 -0.001 0.002
H16 2.483 0.937 1.086 -0.017 -0.016 0.001
H17 2.258 -0.788 1.340 0.008 -0.018 0.006
H18 0.869 -1.945 0.093 0.001 -0.009 0.009
H19 -0.466 -2.245 -1.892 -0.005 -0.015 -0.003
H20 -0.150 -0.438 -3.660 -0.008 0.004 -0.009
H21 0.228 0.728 -2.376 0.016 0.004 0.002
H22 -3.279 1.070 -1.481 4.958 -1.086 0.034

Cc1ccc([C@@H](C#N)C[S@](C)=O)cc1

atom x y z Fx Fy Fz
C1 3.278 -0.408 2.732 -0.001 -0.029 0.013
C2 2.301 -0.079 1.640 -0.005 -0.004 0.004
C3 1.282 0.847 1.842 0.023 -0.022 -0.033
C4 0.393 1.173 0.822 2.686 -2.410 -0.577
C5 0.510 0.570 -0.426 0.093 -0.087 -0.006
C6 -0.506 0.882 -1.504 -0.006 0.019 0.001
C7 0.119 0.987 -2.827 0.002 0.007 0.000
N8 0.602 1.029 -3.877 -0.005 -0.004 0.007
C9 -1.623 -0.170 -1.583 0.007 -0.015 -0.007
S10 -2.514 -0.197 -0.005 -0.014 0.035 -0.002
C11 -3.916 -1.134 -0.619 0.005 -0.013 0.006
O12 -2.982 1.197 0.210 0.018 -0.028 -0.007
C13 1.527 -0.359 -0.640 -0.031 0.008 -0.051
C14 2.409 -0.677 0.383 0.024 -0.008 0.004
H15 3.524 -1.469 2.731 0.000 0.014 -0.003
H16 4.207 0.146 2.599 0.010 0.007 0.001
H17 2.873 -0.152 3.709 0.007 0.003 -0.004
H18 1.177 1.322 2.809 -0.004 -0.004 -0.011
H19 -0.340 1.828 0.987 -2.791 2.512 0.639
H20 -0.977 1.841 -1.281 -0.011 0.007 -0.003
H21 -1.213 -1.165 -1.761 -0.007 0.004 0.000
H22 -2.336 0.089 -2.367 0.005 -0.003 0.004
H23 -3.573 -2.105 -0.974 -0.006 0.007 0.005
H24 -4.396 -0.568 -1.415 0.003 0.003 -0.001
H25 -4.599 -1.263 0.216 -0.004 -0.001 -0.004
H26 1.639 -0.822 -1.613 0.008 0.004 0.026
H27 3.198 -1.396 0.202 -0.006 0.000 -0.001

Cc1ccc([C@@H]2CC[C@@H](S(C)(=O)=O)C2=O)cc1

atom x y z Fx Fy Fz
C1 -4.806 -1.802 1.626 -0.017 0.011 -0.023
C2 -3.537 -1.286 1.009 0.008 -0.010 0.017
C3 -3.541 -0.138 0.219 -0.025 0.021 -0.008
C4 -2.363 0.360 -0.325 0.020 -0.003 -0.002
C5 -1.147 -0.279 -0.098 -0.041 0.021 0.012
C6 0.116 0.242 -0.712 0.041 -0.397 0.087
C7 0.747 -0.611 -1.819 0.271 -3.180 1.131
C8 2.151 -0.018 -1.992 0.018 -0.299 0.119
C9 2.579 0.362 -0.568 0.017 -0.029 0.009
S10 3.396 1.949 -0.581 0.009 0.023 0.002
C11 3.926 2.183 1.081 -0.011 0.036 0.012
O12 4.553 1.835 -1.420 -0.002 -0.009 -0.001
O13 2.392 2.929 -0.885 -0.011 -0.001 -0.009
C14 1.281 0.425 0.248 0.036 0.001 0.041
O15 1.235 0.557 1.444 -0.010 -0.004 -0.043
C16 -1.139 -1.428 0.692 0.022 -0.005 0.030
C17 -2.317 -1.923 1.235 0.008 0.007 -0.016
H18 -5.028 -1.272 2.553 0.002 -0.002 0.004
H19 -5.653 -1.662 0.956 0.004 0.002 0.006
H20 -4.727 -2.861 1.859 0.004 -0.012 0.006
H21 -4.475 0.375 0.028 0.006 -0.007 -0.003
H22 -2.389 1.254 -0.934 -0.004 0.004 0.005
H23 -0.057 1.245 -1.121 0.000 0.009 -0.080
H24 0.167 -0.586 -2.739 0.006 -0.326 0.077
H25 0.821 -1.961 -1.387 -0.241 4.146 -1.318
H26 2.855 -0.700 -2.459 -0.011 0.025 -0.003
H27 2.095 0.879 -2.611 -0.073 0.002 -0.017
H28 3.267 -0.353 -0.114 -0.012 -0.001 -0.014
H29 3.069 2.108 1.743 0.002 -0.007 -0.010
H30 4.679 1.436 1.317 0.010 -0.014 0.004
H31 4.359 3.182 1.109 -0.007 -0.020 -0.002
H32 -0.205 -1.937 0.896 -0.021 0.007 -0.010
H33 -2.290 -2.815 1.847 0.004 0.006 -0.002